Computed reaction energies (gas phase, 298.15 K, machine-learned potential, ±0.02 eV):

reaction: reaction enthalpy (eV) | ΔG (eV) | log10 K
carboxymethylcyclopentane, O=C(O)CC1CCCC1 + methane, C → acetic acid, CC(=O)O + methylcyclopentane, CC1CCCC1: 0.121 | 0.012 | -0.2
carboxymethylcyclopentane, O=C(O)CC1CCCC1 + methylamine, CN → CNC(=O)CC1CCCC1 + water, O: -0.258 | -0.239 | 4.0
[C-]#[N+]CCC(=O)O + methane, C → acetic acid, CC(=O)O + [C-]#[N+]CC: 0.047 | -0.045 | 0.8
[C-]#[N+]CCC(=O)O → [C-]#[N+]CC + carbon dioxide, O=C=O: -0.348 | -0.786 | 13.3
NC=CCO + 1,3-butadiene, C=CC=C → NC1CC=CCC1CO: -1.640 | -0.968 | 16.4
NC=CCO + hydrogen bromide, Br → NC(Br)CCO: -0.798 | -0.320 | 5.4
O=CCC(=S)CF + chlorine, ClCl → O=CC(Cl)C(=S)CF + hydrogen chloride, Cl: -1.028 | -1.008 | 17.0
O=CCC(=S)CF + hydrogen peroxide, OO → O=C(O)CC(=S)CF + water, O: -3.821 | -3.759 | 63.5
CC#CC(CS)CC=O + methane, C → CC#CC(C)CS + acetaldehyde, CC=O: 0.123 | 0.019 | -0.3
CC#CC(CS)CC=O + chlorine, ClCl → CC#CC(CS)C(Cl)C=O + hydrogen chloride, Cl: -1.158 | -1.144 | 19.3
CONC(=O)O + methylamine, CN → CNC(=O)NOC + water, O: -0.379 | -0.358 | 6.1
CONC(=O)O + water, O → CON + O=C(O)O: 0.121 | 0.077 | -1.3
O=C(O)CC(=O)NCO + chlorine, ClCl → O=C(O)CC(=O)NC(O)Cl + hydrogen chloride, Cl: -1.370 | -1.326 | 22.4
O=C(O)CC(=O)NCO + methylamine, CN → CNC(=O)CC(=O)NCO + water, O: -0.346 | -0.320 | 5.4
CCCPBr + methane, C → propane, CCC + CPBr: 0.107 | 0.045 | -0.8
CCCPBr + chlorine, ClCl → CCC(Cl)PBr + hydrogen chloride, Cl: -1.268 | -1.239 | 20.9